**Electron affinities of radicals, calculated (isolated molecules, 298.15 K, ±0.5 kcal/mol)**

radical,anion,electron affinity (kcal/mol)
C=CC([NH])CC(C=C)c1ccco1,C=CC([NH-])CC(C=C)c1ccco1,30.5
C=CC([NH])CC(C=C)c1ccncc1,C=CC([NH-])CC(C=C)c1ccncc1,35.8
C=CC([NH])CC(C=C)CC#N,C=CC([NH-])CC(C=C)CC#N,38.6
C=CC(N)CC([CH]C#N)C=C,C=CC(N)CC(C=C)[CH-]C#N,39.6
C=CC(F)CC([CH]C#N)C=C,C=CC(F)CC(C=C)[CH-]C#N,42.6
[CH2]C(=O)NC(C=C)CC(F)C=C,C=CC(F)CC(C=C)NC([CH2-])=O,44.5
C=CC(F)CC(C=C)[N]C(C)=O,C=CC(F)CC(C=C)[N-]C(C)=O,72.1